Computed electron affinities of radicals (gas phase, 298.15 K, from a machine-learned potential, ±0.7 kcal/mol)

radical,anion,electron affinity (kcal/mol)
CC(C)CN(c1c(CN[NH])nsc1N(C)CF)C1CC1N,CC(C)CN(c1c(CN[NH-])nsc1N(C)CF)C1CC1N,13.6
CC(C)CN(c1c(C[N]N)nsc1N(C)CF)C1CC1N,CC(C)CN(c1c(C[N-]N)nsc1N(C)CF)C1CC1N,15.5
CC(C)CC(C[NH])C1CCCC1N(C)CN,CC(C)CC(C[NH-])C1CCCC1N(C)CN,23.4
CC(C)CC(CN)C1CCCC1N(C)C[NH],CC(C)CC(CN)C1CCCC1N(C)C[NH-],33.5
CC(C)CN(c1c(CNN)nsc1N(C)CF)C1CC1[NH],CC(C)CN(c1c(CNN)nsc1N(C)CF)C1CC1[NH-],36.6
CC(C)CCCc1cnnnc1[N]S(=O)(=O)c1ncccn1,CC(C)CCCc1cnnnc1[N-]S(=O)(=O)c1ncccn1,95.2